**Computed conformers (isolated molecules, atoms numbered as in the SMILES, hydrogens last, ±0.4 kJ/mol)**

**CO/C(CSC)=N/Cc1ccc([N+](=O)[O-])cc1**

conformer: shape, energy above the lowest (kJ/mol)
1: C1-O2-C3-C4 177°; O2-C3-C4-S5 -108°; C3-C4-S5-C6 48°; C3-N7-C8-C9 -117°; N7-C8-C9-C10 129°, 0.0
2: C1-O2-C3-C4 -178°; O2-C3-C4-S5 110°; C3-C4-S5-C6 -49°; C3-N7-C8-C9 113°; N7-C8-C9-C10 39°, 0.1
3: C1-O2-C3-C4 -178°; O2-C3-C4-S5 103°; C3-C4-S5-C6 -60°; C3-N7-C8-C9 -171°; N7-C8-C9-C10 1°, 0.5
4: C1-O2-C3-C4 -178°; O2-C3-C4-S5 83°; C3-C4-S5-C6 -79°; C3-N7-C8-C9 75°; N7-C8-C9-C10 46°, 4.1
5: C1-O2-C3-C4 179°; O2-C3-C4-S5 55°; C3-C4-S5-C6 57°; C3-N7-C8-C9 85°; N7-C8-C9-C10 44°, 6.4

**CO/C(CSC)=N/Cc1ccccc1**

1: C1-O2-C3-C4 179°; O2-C3-C4-S5 -99°; C3-C4-S5-C6 61°; C3-N7-C8-C9 80°; N7-C8-C9-C10 -141°, 0.0
2: C1-O2-C3-C4 -177°; O2-C3-C4-S5 108°; C3-C4-S5-C6 -48°; C3-N7-C8-C9 119°; N7-C8-C9-C10 52°, 0.2
3: C1-O2-C3-C4 -178°; O2-C3-C4-S5 106°; C3-C4-S5-C6 -46°; C3-N7-C8-C9 124°; N7-C8-C9-C10 68°, 0.4
4: C1-O2-C3-C4 -178°; O2-C3-C4-S5 112°; C3-C4-S5-C6 -47°; C3-N7-C8-C9 109°; N7-C8-C9-C10 26°, 0.9
5: C1-O2-C3-C4 -180°; O2-C3-C4-S5 54°; C3-C4-S5-C6 57°; C3-N7-C8-C9 82°; N7-C8-C9-C10 -133°, 2.3

**CO/C(CSC)=N\Cc1ccccc1**

1: C1-O2-C3-C4 -19°; O2-C3-C4-S5 -70°; C3-C4-S5-C6 -56°; C3-N7-C8-C9 90°; N7-C8-C9-C10 -100°, 0.0
2: C1-O2-C3-C4 8°; O2-C3-C4-S5 77°; C3-C4-S5-C6 67°; C3-N7-C8-C9 -178°; N7-C8-C9-C10 173°, 3.3
3: C1-O2-C3-C4 -13°; O2-C3-C4-S5 -73°; C3-C4-S5-C6 -64°; C3-N7-C8-C9 -81°; N7-C8-C9-C10 118°, 4.6

**CO/C(C[N+](=O)[O-])=N/CBr**

1: C1-O2-C3-C4 -178°; O2-C3-C4-N5 79°; C3-C4-N5-O6 47°; C3-N8-C9-Br10 -78°, 0.0
2: C1-O2-C3-C4 -178°; O2-C3-C4-N5 40°; C3-C4-N5-O6 -122°; C3-N8-C9-Br10 78°, 7.1
3: C1-O2-C3-C4 -178°; O2-C3-C4-N5 111°; C3-C4-N5-O6 130°; C3-N8-C9-Br10 101°, 9.4

**CO/C(C[N+](=O)[O-])=N\CBr**

1: C1-O2-C3-C4 -1°; O2-C3-C4-N5 69°; C3-C4-N5-O6 17°; C3-N8-C9-Br10 78°, 0.0
2: C1-O2-C3-C4 -5°; O2-C3-C4-N5 81°; C3-C4-N5-O6 173°; C3-N8-C9-Br10 -77°, 3.4
3: C1-O2-C3-C4 -1°; O2-C3-C4-N5 70°; C3-C4-N5-O6 -167°; C3-N8-C9-Br10 169°, 6.4

**CO/C(C[N+](=O)[O-])=N\CC(C)=O**

1: C1-O2-C3-C4 41°; O2-C3-C4-N5 54°; C3-C4-N5-O6 51°; C3-N8-C9-C10 69°; N8-C9-C10-C11 167°, 0.0
2: C1-O2-C3-C4 -1°; O2-C3-C4-N5 71°; C3-C4-N5-O6 14°; C3-N8-C9-C10 174°; N8-C9-C10-C11 25°, 4.0
3: C1-O2-C3-C4 -2°; O2-C3-C4-N5 75°; C3-C4-N5-O6 9°; C3-N8-C9-C10 -179°; N8-C9-C10-C11 16°, 4.1
4: C1-O2-C3-C4 -2°; O2-C3-C4-N5 -87°; C3-C4-N5-O6 43°; C3-N8-C9-C10 77°; N8-C9-C10-C11 167°, 10.1